**Computed conformers (gas phase, atoms numbered as in the SMILES, hydrogens last, from a machine-learned potential, ±0.4 kJ/mol)**

C1O[C@@H]1[C@H]1CC[C@@H]([C@H]2CO2)CC1:

conformer: shape | ΔE (kJ/mol)
- 1: O2-C3-C4-C5 74°; C6-C7-C8-C9 -143°; C3 on C4 axial; C8 on C7 equatorial | 0.00
- 2: O2-C3-C4-C5 -52°; C6-C7-C8-C9 -142°; C3 on C4 equatorial; C8 on C7 axial | 2.06
- 3: O2-C3-C4-C5 -48°; C6-C7-C8-C9 -143°; C3 on C4 axial; C8 on C7 equatorial | 3.10
- 4: O2-C3-C4-C5 -169°; C6-C7-C8-C9 -140°; C3 on C4 equatorial; C8 on C7 axial | 3.16
- 5: O2-C3-C4-C5 -29°; C6-C7-C8-C9 101°; C3 on C4 axial; C8 on C7 equatorial | 6.43

C1CC1[C@H]1CC[C@@H]([C@@H]2CO2)CC1:

- 1: C2-C3-C4-C5 82°; C6-C7-C8-C9 -94°; C3 on C4 axial; C8 on C7 equatorial | 0.00
- 2: C2-C3-C4-C5 83°; C6-C7-C8-C9 142°; C3 on C4 axial; C8 on C7 equatorial | 2.62
- 3: C2-C3-C4-C5 83°; C6-C7-C8-C9 25°; C3 on C4 axial; C8 on C7 equatorial | 3.65
- 4: C2-C3-C4-C5 -81°; C6-C7-C8-C9 -95°; C3 on C4 equatorial; C8 on C7 axial | 7.72